## Torsional energies, computed (isolated molecules, the rest relaxed at each angle, atoms numbered as in the SMILES, hydrogens last, from a machine-learned potential, ±0.1 kcal/mol)

### C#CCCC=C

{"c3_c4_c5_c6_angle_degrees": 0, "relative_energy_kcal_per_mol": 0.2}
{"c3_c4_c5_c6_angle_degrees": 15, "relative_energy_kcal_per_mol": 0.5}
{"c3_c4_c5_c6_angle_degrees": 30, "relative_energy_kcal_per_mol": 1.2}
{"c3_c4_c5_c6_angle_degrees": 45, "relative_energy_kcal_per_mol": 1.9}
{"c3_c4_c5_c6_angle_degrees": 60, "relative_energy_kcal_per_mol": 1.9}
{"c3_c4_c5_c6_angle_degrees": 75, "relative_energy_kcal_per_mol": 1.4}
{"c3_c4_c5_c6_angle_degrees": 90, "relative_energy_kcal_per_mol": 0.7}
{"c3_c4_c5_c6_angle_degrees": 105, "relative_energy_kcal_per_mol": 0.2}
{"c3_c4_c5_c6_angle_degrees": 120, "relative_energy_kcal_per_mol": 0.0}
{"c3_c4_c5_c6_angle_degrees": 135, "relative_energy_kcal_per_mol": 0.3}
{"c3_c4_c5_c6_angle_degrees": 150, "relative_energy_kcal_per_mol": 1.0}
{"c3_c4_c5_c6_angle_degrees": 165, "relative_energy_kcal_per_mol": 1.7}
{"c3_c4_c5_c6_angle_degrees": 180, "relative_energy_kcal_per_mol": 2.1}
{"c3_c4_c5_c6_angle_degrees": 195, "relative_energy_kcal_per_mol": 1.7}
{"c3_c4_c5_c6_angle_degrees": 210, "relative_energy_kcal_per_mol": 1.0}
{"c3_c4_c5_c6_angle_degrees": 225, "relative_energy_kcal_per_mol": 0.3}
{"c3_c4_c5_c6_angle_degrees": 240, "relative_energy_kcal_per_mol": 0.0}
{"c3_c4_c5_c6_angle_degrees": 255, "relative_energy_kcal_per_mol": 0.2}
{"c3_c4_c5_c6_angle_degrees": 270, "relative_energy_kcal_per_mol": 0.7}
{"c3_c4_c5_c6_angle_degrees": 285, "relative_energy_kcal_per_mol": 1.4}
{"c3_c4_c5_c6_angle_degrees": 300, "relative_energy_kcal_per_mol": 1.9}
{"c3_c4_c5_c6_angle_degrees": 315, "relative_energy_kcal_per_mol": 1.9}
{"c3_c4_c5_c6_angle_degrees": 330, "relative_energy_kcal_per_mol": 1.2}
{"c3_c4_c5_c6_angle_degrees": 345, "relative_energy_kcal_per_mol": 0.5}

### CCc1ccc[nH]1

{"c1_c2_c3_c4_angle_degrees": 0, "relative_energy_kcal_per_mol": 0.0}
{"c1_c2_c3_c4_angle_degrees": 15, "relative_energy_kcal_per_mol": 0.1}
{"c1_c2_c3_c4_angle_degrees": 30, "relative_energy_kcal_per_mol": 0.3}
{"c1_c2_c3_c4_angle_degrees": 45, "relative_energy_kcal_per_mol": 0.6}
{"c1_c2_c3_c4_angle_degrees": 60, "relative_energy_kcal_per_mol": 0.7}
{"c1_c2_c3_c4_angle_degrees": 75, "relative_energy_kcal_per_mol": 0.5}
{"c1_c2_c3_c4_angle_degrees": 90, "relative_energy_kcal_per_mol": 0.3}
{"c1_c2_c3_c4_angle_degrees": 105, "relative_energy_kcal_per_mol": 0.1}
{"c1_c2_c3_c4_angle_degrees": 120, "relative_energy_kcal_per_mol": 0.1}
{"c1_c2_c3_c4_angle_degrees": 135, "relative_energy_kcal_per_mol": 0.3}
{"c1_c2_c3_c4_angle_degrees": 150, "relative_energy_kcal_per_mol": 0.6}
{"c1_c2_c3_c4_angle_degrees": 165, "relative_energy_kcal_per_mol": 1.0}
{"c1_c2_c3_c4_angle_degrees": 180, "relative_energy_kcal_per_mol": 1.2}
{"c1_c2_c3_c4_angle_degrees": 195, "relative_energy_kcal_per_mol": 1.0}
{"c1_c2_c3_c4_angle_degrees": 210, "relative_energy_kcal_per_mol": 0.6}
{"c1_c2_c3_c4_angle_degrees": 225, "relative_energy_kcal_per_mol": 0.3}
{"c1_c2_c3_c4_angle_degrees": 240, "relative_energy_kcal_per_mol": 0.1}
{"c1_c2_c3_c4_angle_degrees": 255, "relative_energy_kcal_per_mol": 0.1}
{"c1_c2_c3_c4_angle_degrees": 270, "relative_energy_kcal_per_mol": 0.3}
{"c1_c2_c3_c4_angle_degrees": 285, "relative_energy_kcal_per_mol": 0.5}
{"c1_c2_c3_c4_angle_degrees": 300, "relative_energy_kcal_per_mol": 0.7}
{"c1_c2_c3_c4_angle_degrees": 315, "relative_energy_kcal_per_mol": 0.6}
{"c1_c2_c3_c4_angle_degrees": 330, "relative_energy_kcal_per_mol": 0.3}
{"c1_c2_c3_c4_angle_degrees": 345, "relative_energy_kcal_per_mol": 0.1}

### C=CC(=C)c1cccs1

{"c1_c2_c3_c4_angle_degrees": 0, "relative_energy_kcal_per_mol": 2.4}
{"c1_c2_c3_c4_angle_degrees": 15, "relative_energy_kcal_per_mol": 1.7}
{"c1_c2_c3_c4_angle_degrees": 30, "relative_energy_kcal_per_mol": 1.0}
{"c1_c2_c3_c4_angle_degrees": 45, "relative_energy_kcal_per_mol": 0.8}
{"c1_c2_c3_c4_angle_degrees": 60, "relative_energy_kcal_per_mol": 1.3}
{"c1_c2_c3_c4_angle_degrees": 75, "relative_energy_kcal_per_mol": 2.2}
{"c1_c2_c3_c4_angle_degrees": 90, "relative_energy_kcal_per_mol": 3.1}
{"c1_c2_c3_c4_angle_degrees": 105, "relative_energy_kcal_per_mol": 3.5}
{"c1_c2_c3_c4_angle_degrees": 120, "relative_energy_kcal_per_mol": 2.9}
{"c1_c2_c3_c4_angle_degrees": 135, "relative_energy_kcal_per_mol": 1.6}
{"c1_c2_c3_c4_angle_degrees": 150, "relative_energy_kcal_per_mol": 0.5}
{"c1_c2_c3_c4_angle_degrees": 165, "relative_energy_kcal_per_mol": 0.0}
{"c1_c2_c3_c4_angle_degrees": 180, "relative_energy_kcal_per_mol": 0.2}
{"c1_c2_c3_c4_angle_degrees": 195, "relative_energy_kcal_per_mol": 0.0}
{"c1_c2_c3_c4_angle_degrees": 210, "relative_energy_kcal_per_mol": 0.5}
{"c1_c2_c3_c4_angle_degrees": 225, "relative_energy_kcal_per_mol": 1.6}
{"c1_c2_c3_c4_angle_degrees": 240, "relative_energy_kcal_per_mol": 2.9}
{"c1_c2_c3_c4_angle_degrees": 255, "relative_energy_kcal_per_mol": 3.5}
{"c1_c2_c3_c4_angle_degrees": 270, "relative_energy_kcal_per_mol": 3.1}
{"c1_c2_c3_c4_angle_degrees": 285, "relative_energy_kcal_per_mol": 2.2}
{"c1_c2_c3_c4_angle_degrees": 300, "relative_energy_kcal_per_mol": 1.3}
{"c1_c2_c3_c4_angle_degrees": 315, "relative_energy_kcal_per_mol": 0.8}
{"c1_c2_c3_c4_angle_degrees": 330, "relative_energy_kcal_per_mol": 1.0}
{"c1_c2_c3_c4_angle_degrees": 345, "relative_energy_kcal_per_mol": 1.7}

### C#Cc1ncccc1-c1ccc(C(F)(F)F)cc1

{"c11_c12_c13_f14_angle_degrees": 0, "relative_energy_kcal_per_mol": 0.0}
{"c11_c12_c13_f14_angle_degrees": 15, "relative_energy_kcal_per_mol": 0.0}
{"c11_c12_c13_f14_angle_degrees": 30, "relative_energy_kcal_per_mol": 0.0}
{"c11_c12_c13_f14_angle_degrees": 45, "relative_energy_kcal_per_mol": 0.0}
{"c11_c12_c13_f14_angle_degrees": 60, "relative_energy_kcal_per_mol": 0.0}
{"c11_c12_c13_f14_angle_degrees": 75, "relative_energy_kcal_per_mol": 0.0}
{"c11_c12_c13_f14_angle_degrees": 90, "relative_energy_kcal_per_mol": 0.0}
{"c11_c12_c13_f14_angle_degrees": 105, "relative_energy_kcal_per_mol": 0.0}
{"c11_c12_c13_f14_angle_degrees": 120, "relative_energy_kcal_per_mol": 0.0}
{"c11_c12_c13_f14_angle_degrees": 135, "relative_energy_kcal_per_mol": 0.0}
{"c11_c12_c13_f14_angle_degrees": 150, "relative_energy_kcal_per_mol": 0.0}
{"c11_c12_c13_f14_angle_degrees": 165, "relative_energy_kcal_per_mol": 0.0}
{"c11_c12_c13_f14_angle_degrees": 180, "relative_energy_kcal_per_mol": 0.0}
{"c11_c12_c13_f14_angle_degrees": 195, "relative_energy_kcal_per_mol": 0.0}
{"c11_c12_c13_f14_angle_degrees": 210, "relative_energy_kcal_per_mol": 0.0}
{"c11_c12_c13_f14_angle_degrees": 225, "relative_energy_kcal_per_mol": 0.0}
{"c11_c12_c13_f14_angle_degrees": 240, "relative_energy_kcal_per_mol": 0.0}
{"c11_c12_c13_f14_angle_degrees": 255, "relative_energy_kcal_per_mol": 0.0}
{"c11_c12_c13_f14_angle_degrees": 270, "relative_energy_kcal_per_mol": 0.0}
{"c11_c12_c13_f14_angle_degrees": 285, "relative_energy_kcal_per_mol": 0.0}
{"c11_c12_c13_f14_angle_degrees": 300, "relative_energy_kcal_per_mol": 0.0}
{"c11_c12_c13_f14_angle_degrees": 315, "relative_energy_kcal_per_mol": 0.0}
{"c11_c12_c13_f14_angle_degrees": 330, "relative_energy_kcal_per_mol": 0.0}
{"c11_c12_c13_f14_angle_degrees": 345, "relative_energy_kcal_per_mol": 0.0}

### COCC1C=CC=C1

{"o2_c3_c4_c5_angle_degrees": 0, "relative_energy_kcal_per_mol": 6.0}
{"o2_c3_c4_c5_angle_degrees": 15, "relative_energy_kcal_per_mol": 5.1}
{"o2_c3_c4_c5_angle_degrees": 30, "relative_energy_kcal_per_mol": 3.1}
{"o2_c3_c4_c5_angle_degrees": 45, "relative_energy_kcal_per_mol": 1.2}
{"o2_c3_c4_c5_angle_degrees": 60, "relative_energy_kcal_per_mol": 0.1}
{"o2_c3_c4_c5_angle_degrees": 75, "relative_energy_kcal_per_mol": 0.3}
{"o2_c3_c4_c5_angle_degrees": 90, "relative_energy_kcal_per_mol": 1.6}
{"o2_c3_c4_c5_angle_degrees": 105, "relative_energy_kcal_per_mol": 3.3}
{"o2_c3_c4_c5_angle_degrees": 120, "relative_energy_kcal_per_mol": 4.0}
{"o2_c3_c4_c5_angle_degrees": 135, "relative_energy_kcal_per_mol": 3.4}
{"o2_c3_c4_c5_angle_degrees": 150, "relative_energy_kcal_per_mol": 1.9}
{"o2_c3_c4_c5_angle_degrees": 165, "relative_energy_kcal_per_mol": 0.5}
{"o2_c3_c4_c5_angle_degrees": 180, "relative_energy_kcal_per_mol": 0.0}
{"o2_c3_c4_c5_angle_degrees": 195, "relative_energy_kcal_per_mol": 0.5}
{"o2_c3_c4_c5_angle_degrees": 210, "relative_energy_kcal_per_mol": 1.9}
{"o2_c3_c4_c5_angle_degrees": 225, "relative_energy_kcal_per_mol": 3.4}
{"o2_c3_c4_c5_angle_degrees": 240, "relative_energy_kcal_per_mol": 4.0}
{"o2_c3_c4_c5_angle_degrees": 255, "relative_energy_kcal_per_mol": 3.3}
{"o2_c3_c4_c5_angle_degrees": 270, "relative_energy_kcal_per_mol": 1.6}
{"o2_c3_c4_c5_angle_degrees": 285, "relative_energy_kcal_per_mol": 0.3}
{"o2_c3_c4_c5_angle_degrees": 300, "relative_energy_kcal_per_mol": 0.1}
{"o2_c3_c4_c5_angle_degrees": 315, "relative_energy_kcal_per_mol": 1.2}
{"o2_c3_c4_c5_angle_degrees": 330, "relative_energy_kcal_per_mol": 3.1}
{"o2_c3_c4_c5_angle_degrees": 345, "relative_energy_kcal_per_mol": 5.1}